Vibrations of C[C@H](Br)O[C@@H]1[C@H](C(=O)O[C@H](N)NC(C)(C)C)CCN[C@H]1CN, C14H29BrN4O3 (calculated, gas phase, harmonic)

Harmonic vibrations (cm^-1): 13, 19, 26, 43, 50, 55, 69, 90, 109, 117, 124, 142, 173, 191, 202, 221, 228, 233, 250, 265, 272, 280, 286, 290, 310, 325, 339, 346, 357, 380, 391, 416, 421, 455, 465, 468, 508, 530, 548, 563, 586, 600, 628, 738, 765, 781, 796, 813, 825, 864, 876, 891, 900, 922, 925, 929, 937, 948, 964, 985, 989, 1015, 1032, 1044, 1060, 1068, 1070, 1073, 1094, 1112, 1135, 1142, 1161, 1169, 1177, 1195, 1210, 1232, 1239, 1247, 1265, 1270, 1273, 1280, 1296, 1307, 1334, 1342, 1355, 1374, 1379, 1381, 1392, 1396, 1400, 1404, 1406, 1415, 1428, 1432, 1442, 1450, 1480, 1481, 1484, 1486, 1490, 1491, 1492, 1494, 1499, 1508, 1510, 1521, 1529, 1638, 1673, 1765, 3000, 3004, 3023, 3024, 3030, 3042, 3050, 3055, 3061, 3066, 3075, 3078, 3094, 3099, 3100, 3105, 3107, 3117, 3120, 3126, 3132, 3134, 3160, 3466, 3493, 3522, 3525, 3575, 3631
Zero-point energy: 1174 kJ/mol
Entropy at 298.15 K (vibrations below 60 cm^-1 counted as 60): 703.8 J/(mol K)
Rotational constants (GHz): 0.285, 0.156, 0.126